# Computed proton affinities (gas phase, 298.15 K, ±0.6 kcal/mol)

## CCCCc1cccc(C#N)c1

{"ion_formed": "CCCCc1cccc(C#[NH+])c1", "atom": "N", "proton_affinity_kcal_per_mol": 197.0}

## CCCCc1cccc(C(=O)O)c1

{"ion_formed": "CCCCc1cccc(C(O)=[OH+])c1", "atom": "O", "proton_affinity_kcal_per_mol": 200.1}

## CCCCc1cccc(C(=O)OC)c1

{"ion_formed": "CCCCc1cccc(C(=[OH+])OC)c1", "atom": "O", "proton_affinity_kcal_per_mol": 205.1}